Calculated positions (Å), relaxed molecules. Atoms in the order of the SMILES, hydrogens last

## C[Si](C)(C)[C@H]1O[C@@H]1CO

atom,x (Å),y (Å),z (Å)
C1,-0.90,-0.71,2.25
Si2,0.41,-0.04,1.09
C3,1.24,1.46,1.83
C4,1.67,-1.35,0.68
C5,-0.43,0.50,-0.50
O6,0.51,0.82,-1.59
C7,-0.37,-0.28,-1.74
C8,-1.39,-0.11,-2.83
O9,-1.87,1.22,-2.90
H10,-1.69,0.03,2.42
H11,-1.36,-1.61,1.85
H12,-0.46,-0.96,3.21
H13,0.51,2.23,2.07
H14,1.77,1.20,2.74
H15,1.95,1.88,1.12
H16,2.33,-1.01,-0.12
H17,2.29,-1.58,1.55
H18,1.20,-2.28,0.35
H19,-1.25,1.21,-0.46
H20,0.12,-1.25,-1.73
H21,-0.94,-0.41,-3.79
H22,-2.25,-0.75,-2.65
H23,-1.09,1.78,-2.84

## CC[C@](O)(OC)[S@@](C)=O

atom,x (Å),y (Å),z (Å)
C1,-0.60,0.32,-2.25
C2,0.66,0.17,-1.41
C3,0.40,0.04,0.08
O4,1.57,-0.22,0.78
O5,-0.59,-0.87,0.42
C6,-0.27,-2.22,0.10
S7,-0.18,1.71,0.72
C8,-0.73,1.15,2.33
O9,1.14,2.38,0.94
H10,-0.35,0.44,-3.30
H11,-1.18,1.19,-1.94
H12,-1.25,-0.55,-2.15
H13,1.32,1.03,-1.54
H14,1.23,-0.70,-1.71
H15,1.97,0.65,0.96
H16,0.66,-2.52,0.57
H17,-1.09,-2.82,0.49
H18,-0.20,-2.37,-0.98
H19,0.05,0.55,2.78
H20,-1.65,0.58,2.21
H21,-0.91,2.05,2.91

## C#CCN(C)/C=C\C(=O)OC

atom,x (Å),y (Å),z (Å)
C1,-2.47,1.78,-0.87
C2,-1.39,1.76,-0.35
C3,-0.07,1.69,0.31
N4,-0.10,0.84,1.49
C5,-0.80,1.44,2.62
C6,-0.12,-0.51,1.40
C7,0.27,-1.40,0.44
C8,0.97,-1.20,-0.82
O9,1.55,-0.21,-1.22
O10,0.94,-2.34,-1.54
C11,1.65,-2.27,-2.78
H12,-3.42,1.80,-1.35
H13,0.22,2.70,0.63
H14,0.67,1.32,-0.39
H15,-1.85,1.61,2.38
H16,-0.73,0.78,3.48
H17,-0.33,2.39,2.87
H18,-0.52,-0.97,2.29
H19,0.07,-2.43,0.68
H20,1.20,-1.52,-3.43
H21,1.57,-3.25,-3.22
H22,2.69,-2.01,-2.61